## Electron affinities of radicals, calculated (isolated molecules, 298.15 K, ±0.5 kcal/mol)

| radical | anion | electron affinity (kcal/mol) |
| --- | --- | --- |
| Cc1ccc([CH]C(=O)O)cc1 | Cc1ccc([CH-]C(=O)O)cc1 | 45.8 |
| Cc1ccc(CC([O])=O)cc1 | Cc1ccc(CC(=O)[O-])cc1 | 80.8 |
| Cc1ccc(C[O])cc1 | Cc1ccc(C[O-])cc1 | 48.7 |